## Calculated vibrations (gas phase, harmonic)

### C1C[C@@]23COCC[C@@H]2CC[C@H]3CN1, C11H19NO

Frequencies (harmonic, cm-1): 48, 156, 167, 198, 208, 238, 279, 324, 387, 403, 423, 449, 493, 505, 544, 579, 641, 670, 724, 814, 839, 852, 862, 905, 912, 925, 935, 967, 981, 1000, 1008, 1018, 1051, 1064, 1086, 1096, 1130, 1133, 1145, 1173, 1186, 1198, 1216, 1223, 1229, 1256, 1264, 1282, 1302, 1308, 1314, 1325, 1341, 1349, 1352, 1366, 1378, 1388, 1396, 1399, 1417, 1430, 1481, 1486, 1492, 1499, 1503, 1512, 1516, 1520, 1527, 2926, 2938, 2988, 2998, 3010, 3025, 3030, 3035, 3038, 3057, 3066, 3066, 3082, 3084, 3085, 3094, 3097, 3109, 3537
Zero-point energy: 771.9 kJ/mol
Entropy at 298.15 K (vibrations below 60 cm^-1 counted as 60): 420.6 J/(mol K)
Rotational constants (GHz): 1.329, 0.736, 0.572

### C1C[C@@]23NCC[C@@H]2CCS[C@@H]3N1, C9H16N2S

Frequencies (harmonic, cm-1): 89, 111, 156, 168, 212, 242, 302, 320, 354, 381, 446, 468, 557, 650, 675, 704, 728, 769, 788, 800, 844, 874, 888, 919, 922, 940, 956, 980, 999, 1016, 1042, 1054, 1076, 1099, 1108, 1125, 1145, 1165, 1197, 1200, 1233, 1246, 1257, 1272, 1293, 1309, 1313, 1319, 1332, 1336, 1356, 1366, 1375, 1393, 1455, 1469, 1480, 1485, 1488, 1501, 1516, 1525, 3002, 3026, 3036, 3045, 3050, 3052, 3062, 3067, 3073, 3090, 3107, 3109, 3111, 3128, 3492, 3504
Zero-point energy: 656.4 kJ/mol
Entropy at 298.15 K (vibrations below 60 cm^-1 counted as 60): 414.7 J/(mol K)
Rotational constants (GHz): 1.045, 1.015, 0.637

### C1C[C@@]23NCC[C@@H]2CCS[C@H]3N1, C9H16N2S

Frequencies (harmonic, cm-1): 30, 96, 130, 184, 215, 268, 292, 317, 374, 393, 441, 486, 529, 578, 670, 695, 709, 732, 756, 789, 822, 852, 871, 894, 926, 955, 968, 984, 988, 1030, 1039, 1052, 1068, 1104, 1115, 1132, 1166, 1169, 1185, 1211, 1228, 1239, 1261, 1272, 1300, 1304, 1309, 1321, 1333, 1339, 1365, 1367, 1375, 1399, 1435, 1467, 1472, 1484, 1494, 1506, 1527, 1536, 3013, 3021, 3024, 3034, 3041, 3053, 3059, 3063, 3070, 3079, 3090, 3105, 3111, 3117, 3500, 3574
Zero-point energy: 655.0 kJ/mol
Entropy at 298.15 K (vibrations below 60 cm^-1 counted as 60): 420.0 J/(mol K)
Rotational constants (GHz): 1.127, 0.900, 0.673

### C1C[C@@]23NCS[C@@H]2CNC[C@H]3CN1, C9H17N3S

Frequencies (harmonic, cm-1): 60, 148, 157, 198, 222, 246, 298, 303, 329, 383, 408, 446, 464, 500, 530, 561, 576, 661, 694, 728, 750, 811, 824, 838, 900, 904, 921, 939, 961, 972, 1011, 1022, 1047, 1084, 1085, 1105, 1121, 1136, 1150, 1166, 1177, 1187, 1200, 1227, 1230, 1257, 1262, 1291, 1300, 1308, 1328, 1353, 1361, 1366, 1389, 1398, 1413, 1433, 1475, 1481, 1484, 1493, 1500, 1512, 1515, 1524, 1524, 2955, 2958, 2971, 3007, 3046, 3049, 3067, 3070, 3081, 3082, 3086, 3087, 3097, 3142, 3495, 3538, 3556
Zero-point energy: 705.4 kJ/mol
Entropy at 298.15 K (vibrations below 60 cm^-1 counted as 60): 427.5 J/(mol K)
Rotational constants (GHz): 1.071, 0.699, 0.500

### C1C[C@@]23NCS[C@H]2CNC[C@H]3CN1, C9H17N3S

Frequencies (harmonic, cm-1): 116, 149, 172, 193, 205, 251, 310, 322, 339, 369, 418, 449, 467, 501, 526, 574, 583, 653, 702, 715, 770, 786, 823, 847, 851, 909, 915, 942, 951, 959, 1006, 1010, 1015, 1045, 1058, 1083, 1104, 1145, 1165, 1175, 1179, 1192, 1204, 1217, 1226, 1253, 1288, 1296, 1305, 1328, 1346, 1353, 1364, 1368, 1373, 1380, 1396, 1410, 1435, 1482, 1487, 1494, 1498, 1503, 1508, 1509, 1529, 3012, 3015, 3018, 3028, 3032, 3038, 3051, 3061, 3075, 3085, 3088, 3098, 3103, 3109, 3513, 3525, 3526
Zero-point energy: 705.1 kJ/mol
Entropy at 298.15 K (vibrations below 60 cm^-1 counted as 60): 421.1 J/(mol K)
Rotational constants (GHz): 1.055, 0.713, 0.518

### C1C[C@@]23NCSCC[C@@H]2CC[C@@H]3N1, C10H18N2S

Frequencies (harmonic, cm-1): 91, 106, 152, 167, 200, 230, 266, 305, 309, 369, 386, 429, 485, 512, 548, 577, 608, 666, 685, 695, 727, 771, 814, 817, 860, 864, 888, 920, 939, 950, 974, 985, 1011, 1019, 1028, 1069, 1080, 1110, 1141, 1154, 1166, 1182, 1198, 1219, 1230, 1241, 1253, 1261, 1274, 1285, 1298, 1309, 1318, 1331, 1348, 1361, 1373, 1384, 1390, 1410, 1452, 1459, 1482, 1483, 1487, 1497, 1514, 1518, 1527, 2975, 3004, 3010, 3024, 3052, 3056, 3061, 3062, 3063, 3070, 3073, 3094, 3100, 3118, 3121, 3123, 3514, 3515
Zero-point energy: 730.9 kJ/mol
Entropy at 298.15 K (vibrations below 60 cm^-1 counted as 60): 432.2 J/(mol K)
Rotational constants (GHz): 1.133, 0.668, 0.515